Bond dissociation enthalpy by substituent (computed, gas phase, 298.15 K, from a machine-learned potential, ±0.02 eV)

substituent      molecule                  product                           bond dissociation enthalpy (eV)
acetyl           CC(=O)C(N)Cc1ccc(Cl)cc1   CC(=O)[CH]Cc1ccc(Cl)cc1 + [NH2]   3.404
cyano            N#CC(N)Cc1ccc(Cl)cc1      N#C[CH]Cc1ccc(Cl)cc1 + [NH2]      3.451
methoxycarbonyl  COC(=O)C(N)Cc1ccc(Cl)cc1  COC(=O)[CH]Cc1ccc(Cl)cc1 + [NH2]  3.519
dimethylamino    CN(C)C(N)Cc1ccc(Cl)cc1    CN(C)[CH]Cc1ccc(Cl)cc1 + [NH2]    3.555
H                NCCc1ccc(Cl)cc1           [NH2] + [CH2]Cc1ccc(Cl)cc1        3.764
chloro           NC(Cl)Cc1ccc(Cl)cc1       [NH2] + Cl[CH]Cc1ccc(Cl)cc1       3.924

substituent     molecule                product                          bond dissociation enthalpy (eV)
H               CSCOC(C)=O              C[S] + [CH2]OC(C)=O              3.118
hydroxymethyl   CC(=O)OCSCCO            [CH2]OC(C)=O + OCC[S]            3.174
formyl          CC(=O)OCSCC=O           [CH2]OC(C)=O + O=CC[S]           3.197
chloro          CC(=O)OCSCCl            [CH2]OC(C)=O + [S]CCl            3.219
bromo           CC(=O)OCSCBr            [CH2]OC(C)=O + [S]CBr            3.227
acetyl          CC(=O)CSCOC(C)=O        CC(=O)C[S] + [CH2]OC(C)=O        3.247
carboxy         CC(=O)OCSCC(=O)O        [CH2]OC(C)=O + O=C(O)C[S]        3.257
hydroxy         CC(=O)OCSCO             [CH2]OC(C)=O + OC[S]             3.273
acetamido       CC(=O)NCSCOC(C)=O       CC(=O)NC[S] + [CH2]OC(C)=O       3.277
nitro           CC(=O)OCSC[N+](=O)[O-]  [CH2]OC(C)=O + O=[N+]([O-])C[S]  3.278
cyano           CC(=O)OCSCC#N           [CH2]OC(C)=O + N#CC[S]           3.283
methylsulfonyl  CC(=O)OCSCS(C)(=O)=O    [CH2]OC(C)=O + CS(=O)(=O)C[S]    3.298

substituent      molecule                  product                           bond dissociation enthalpy (eV)
tert-butyl       CSc1ccc(C(C)(C)C)nn1      CSc1c[c]c(C(C)(C)C)nn1 + [H]      4.774
vinyl            C=Cc1ccc(SC)nn1           C=Cc1[c]cc(SC)nn1 + [H]           4.791
isopropyl        CSc1ccc(C(C)C)nn1         CSc1c[c]c(C(C)C)nn1 + [H]         4.792
aminomethyl      CSc1ccc(CN)nn1            CSc1c[c]c(CN)nn1 + [H]            4.828
hydroxymethyl    CSc1ccc(CO)nn1            CSc1c[c]c(CO)nn1 + [H]            4.843
bromo            CSc1ccc(Br)nn1            CSc1c[c]c(Br)nn1 + [H]            4.890
trifluoromethyl  CSc1ccc(C(F)(F)F)nn1      CSc1c[c]c(C(F)(F)F)nn1 + [H]      4.895
acetamido        CSc1ccc(NC(C)=O)nn1       CSc1c[c]c(NC(C)=O)nn1 + [H]       4.897
methoxy          COc1ccc(SC)nn1            COc1[c]cc(SC)nn1 + [H]            4.899
methoxycarbonyl  COC(=O)c1ccc(SC)nn1       COC(=O)c1[c]cc(SC)nn1 + [H]       4.930
nitro            CSc1ccc([N+](=O)[O-])nn1  CSc1c[c]c([N+](=O)[O-])nn1 + [H]  4.951
carbamoyl        CSc1ccc(C(N)=O)nn1        CSc1c[c]c(C(N)=O)nn1 + [H]        4.970